Geometry, calculated (gas phase, Å, at the energy minimum):

35
C11H20N2OS
C -0.317 1.258 -1.799
C 0.192 2.749 0.275
N 2.055 -1.626 0.380
H 0.609 3.742 0.449
H 0.248 0.719 -2.558
C 0.724 1.842 1.392
H 2.519 -1.232 1.184
H -1.716 0.785 -0.249
H -1.030 0.671 1.816
C 0.013 -0.313 0.284
C -0.104 -0.947 3.631
H -1.178 -1.028 3.536
H 1.214 -0.872 -1.222
H -1.028 -3.544 -1.914
C 0.613 -0.243 2.755
C -1.488 -1.043 -1.274
H -2.230 -2.830 -3.020
O -0.755 -1.541 -2.351
H -2.558 -1.068 -1.493
H 0.652 2.377 2.342
H -1.148 1.740 -2.320
S -1.095 -1.846 0.352
C 0.580 2.323 -1.147
H 0.365 -1.461 4.458
H 0.583 3.203 -1.791
C 0.023 0.492 1.585
C -1.175 -2.837 -2.734
H 1.604 1.951 -1.116
H 1.787 1.660 1.211
H -0.893 2.862 0.364
H 1.688 -0.172 2.889
H -0.568 -3.130 -3.584
N 1.317 -0.589 -0.257
C -0.912 0.287 -0.792
H 1.407 -2.338 0.716
SMILES: C=C[C@H]1CCCC[C@H]2[C@@H](OC)S[C@]12NN

19
C6H9NO3
H 2.603 0.354 1.445
H 2.321 -1.245 2.159
C -1.084 1.766 -0.481
C -0.933 0.480 -1.285
H -0.063 0.552 -1.939
H -1.733 -0.894 0.160
N -0.393 -2.889 -1.855
C 0.272 -0.539 0.672
C -0.797 -0.764 -0.381
C -0.556 -1.958 -1.190
H -1.369 2.570 -1.156
O 1.472 -0.951 0.288
O -2.094 1.670 0.504
H 3.426 -1.081 0.764
H -1.812 0.329 -1.910
H -1.696 1.251 1.274
O 0.040 0.016 1.719
C 2.525 -0.709 1.237
H -0.130 2.042 -0.025
SMILES: COC(=O)[C@H](C#N)CCO